# Calculated geometry (isolated molecules, Å, at the energy minimum)

## NC(=O)[C@@]1(B(O)O)CC[C@H](C=O)[C@@H]1CSc1ncnc2nnsc12, C12H14BN5O4S2

38
C12H14BN5O4S2
N -0.231 3.367 -0.659
C 0.374 2.208 -1.005
O 0.257 1.768 -2.146
C 1.198 1.479 0.044
B 2.700 1.301 -0.560
O 3.797 1.086 0.208
O 2.920 1.365 -1.892
C 1.161 2.128 1.440
C 1.429 1.003 2.446
C 1.026 -0.306 1.751
C 2.151 -1.318 1.727
O 3.300 -1.073 2.013
C 0.516 0.099 0.335
C 0.690 -0.932 -0.770
S -0.201 -2.479 -0.463
C -1.833 -2.021 -0.861
N -2.127 -0.797 -1.258
C -3.416 -0.525 -1.568
N -4.450 -1.339 -1.513
C -4.144 -2.577 -1.103
N -5.091 -3.580 -0.976
N -4.609 -4.680 -0.578
S -2.903 -4.622 -0.305
C -2.854 -2.989 -0.762
H -0.056 3.824 0.213
H -0.691 3.875 -1.393
H 3.651 0.803 1.113
H 2.091 1.484 -2.375
H 1.863 2.955 1.546
H 0.155 2.509 1.631
H 0.869 1.156 3.366
H 2.480 0.958 2.728
H 0.207 -0.810 2.270
H 1.865 -2.344 1.442
H -0.555 0.294 0.427
H 1.732 -1.233 -0.896
H 0.334 -0.525 -1.714
H -3.605 0.487 -1.898

Rotational constants (GHz): 0.400, 0.125, 0.108

## COCCc1cccc(N(C)C)c1, C11H17NO

30
C11H17NO
C -4.623 1.819 0.815
O -3.618 1.867 -0.168
C -2.383 1.407 0.333
C -1.346 1.500 -0.770
C -0.006 1.016 -0.290
C 0.854 1.875 0.391
C 2.069 1.393 0.857
C 2.440 0.070 0.661
C 1.582 -0.818 -0.008
N 1.920 -2.157 -0.177
C 1.192 -2.908 -1.178
C 3.314 -2.516 -0.022
C 0.363 -0.311 -0.487
H -4.369 2.451 1.671
H -5.540 2.183 0.362
H -4.780 0.796 1.171
H -2.073 2.012 1.194
H -2.476 0.368 0.677
H -1.687 0.906 -1.618
H -1.282 2.538 -1.099
H 0.580 2.911 0.540
H 2.749 2.055 1.375
H 3.398 -0.262 1.028
H 1.582 -3.922 -1.203
H 0.136 -2.969 -0.921
H 1.279 -2.474 -2.182
H 3.421 -3.582 -0.205
H 3.649 -2.323 0.995
H 3.971 -1.973 -0.711
H -0.317 -0.951 -1.029

Rotational constants (GHz): 1.557, 0.352, 0.304

## C=CC(C=C)N/C=C/C(F)(F)F, C8H10F3N

22
C8H10F3N
C 0.049 -2.384 -0.127
C -0.734 -1.536 0.533
C -1.034 -0.120 0.104
C -2.483 -0.014 -0.282
C -3.366 0.753 0.353
N -0.214 0.314 -1.014
C 1.070 0.753 -0.825
C 1.814 0.574 0.276
C 3.202 1.079 0.353
F 3.601 1.692 -0.771
F 3.361 1.963 1.355
F 4.086 0.093 0.593
H 0.561 -2.083 -1.031
H 0.200 -3.391 0.231
H -1.235 -1.847 1.443
H -0.855 0.544 0.960
H -2.790 -0.631 -1.120
H -3.074 1.365 1.196
H -4.402 0.782 0.051
H -0.714 0.782 -1.748
H 1.492 1.269 -1.676
H 1.467 0.040 1.146

Rotational constants (GHz): 1.727, 0.420, 0.385

## C[Si](C)(C)[C@@H](CO)c1cnnc2c(C(=O)O)cccc12, C14H18N2O3Si

38
C14H18N2O3Si
C -0.990 2.536 0.190
Si -1.775 1.069 1.042
C -3.026 0.296 -0.098
C -2.553 1.625 2.644
C -0.372 -0.170 1.475
C -0.787 -1.141 2.576
O -2.078 -1.673 2.285
C 0.159 -0.837 0.244
C -0.432 -1.986 -0.255
N -0.031 -2.639 -1.363
N 0.978 -2.179 -2.045
C 1.634 -1.057 -1.654
C 2.735 -0.619 -2.456
C 3.216 -1.312 -3.715
O 4.153 -0.873 -4.331
O 2.569 -2.403 -4.100
C 3.418 0.507 -2.076
C 3.054 1.229 -0.917
C 2.002 0.824 -0.142
C 1.260 -0.334 -0.492
H -1.761 3.260 -0.077
H -0.475 2.250 -0.728
H -0.271 3.045 0.834
H -3.509 -0.558 0.374
H -3.792 1.028 -0.359
H -2.564 -0.042 -1.026
H -3.046 0.795 3.148
H -1.812 2.051 3.323
H -3.301 2.396 2.451
H 0.419 0.448 1.908
H -0.813 -0.600 3.525
H -0.057 -1.951 2.661
H -2.307 -2.305 2.969
H -1.283 -2.426 0.241
H 1.841 -2.586 -3.454
H 4.247 0.827 -2.691
H 3.616 2.110 -0.645
H 1.734 1.393 0.735

Rotational constants (GHz): 0.643, 0.186, 0.165

## Cc1cc(NO/C=N/O[C@@H](NO)c2ncncn2)c(C)s1, C11H14N6O3S

35
C11H14N6O3S
C 1.428 3.868 2.419
C 1.727 2.445 2.073
C 2.468 1.969 1.035
C 2.521 0.544 1.004
N 3.300 -0.156 0.047
O 2.952 0.292 -1.285
C 1.726 -0.085 -1.685
N 1.027 -0.918 -1.025
O -0.191 -1.140 -1.711
C -1.214 -1.101 -0.725
N -1.361 0.142 -0.023
O -1.314 1.242 -0.938
C -2.470 -1.475 -1.478
N -2.631 -2.771 -1.744
C -3.740 -3.064 -2.417
N -4.661 -2.193 -2.825
C -4.394 -0.933 -2.496
N -3.323 -0.510 -1.826
C 1.827 -0.056 2.018
C 1.666 -1.515 2.299
S 1.117 1.146 3.031
H 0.361 4.075 2.356
H 1.944 4.525 1.722
H 1.761 4.111 3.427
H 2.954 2.598 0.304
H 3.057 -1.144 0.066
H 1.416 0.378 -2.613
H -1.017 -1.861 0.035
H -0.539 0.289 0.555
H -2.227 1.268 -1.249
H -3.910 -4.106 -2.652
H -5.110 -0.180 -2.800
H 0.787 -1.697 2.915
H 1.536 -2.061 1.363
H 2.529 -1.926 2.824

Rotational constants (GHz): 0.552, 0.155, 0.145